# Calculated bonds broken and formed (gas phase, 298.15 K, bond dissociation enthalpies in kJ/mol, ±2 kJ/mol)

CC(=O)C(O)c1ccc(Cl)cc1 + OO → O + O=C(CO)C(O)c1ccc(Cl)cc1
Broken: H-C in CC(=O)C(O)c1ccc(Cl)cc1 404, O-O in OO 210
Formed: H-O in O 496, C-O in O=C(CO)C(O)c1ccc(Cl)cc1 370
ΔH = 614 - 866 = -252 kJ/mol